# Electron affinities of radicals (computed, isolated molecules, 298.15 K, ±0.5 kcal/mol)

| radical | anion | electron affinity (kcal/mol) |
| --- | --- | --- |
| [CH2]C(=O)c1ccc(C(F)(F)F)[nH]1 | [CH2-]C(=O)c1ccc(C(F)(F)F)[nH]1 | 56.9 |
| CC(=O)C1=CC=C(C(F)(F)F)[N]1 | CC(=O)c1ccc(C(F)(F)F)[n-]1 | 80.4 |